Reaction enthalpies from bond strengths (computed, isolated molecules, 298.15 K, bond dissociation enthalpies in kcal/mol, ±0.5 kcal/mol)

CC(C)(C)C1COC1=O + [H][H] (hydrogen) -> C (methane) + CC(C)C1COC1=O; broken C-C in CC(C)(C)C1COC1=O 87.3, H-H in [H][H] (hydrogen) 104.1; formed C-H in C (methane) 104.7, C-H in CC(C)C1COC1=O 96.9; ΔH 191.4 - 201.6 = -10.2 kcal/mol